Proton affinities, calculated (isolated molecules, 298.15 K, from a machine-learned potential, ±2 kJ/mol):

CC(=O)OCC(O)CN(C)C:

ion formed: atom; proton affinity (kJ/mol)
- CC(=O)OCC(O)C[NH+](C)C: N; 992.2

CCC(N)C(=O)NCc1ccccc1:

- CCC([NH3+])C(=O)NCc1ccccc1: N; 941.5
- CCC(N)C(=[OH+])NCc1ccccc1: O; 940.4

O=C1CCC1[N+](=O)[O-]:

- O=[N+]([O-])C1CCC1=[OH+]: O; 770.7

N#CC(N)CCCO:

- N#CC([NH3+])CCCO: N; 908.8
- [NH+]#CC(N)CCCO: N; 826.1

CN(C)c1cc(C(=O)O)cc(CO)n1:

- CN(C)c1cc(C(=O)O)cc(CO)[nH+]1: N; 974.8
- C[NH+](C)c1cc(C(=O)O)cc(CO)n1: N; 921.5
- CN(C)c1cc(C(O)=[OH+])cc(CO)n1: O; 825.3

FC(F)(F)c1csc(Br)n1:

- FC(F)(F)c1csc(Br)[nH+]1: N; 846.3

CCCCN[N+](=O)[O-]:

- CCCC[NH2+][N+](=O)[O-]: N; 795.6

c1noc2c1OCNC2:

- c1[nH+]oc2c1OCNC2: N; 873.8
- c1noc2c1OC[NH2+]C2: N; 853.1